Isomers of C9H8S2 (computed, gas phase, 298.15 K, from a machine-learned potential, ±2 kJ/mol):

isomer: ΔH relative to the lowest isomer listed (kJ/mol)
CSc1ccc2sccc2c1: 0.0
Cc1ccc(-c2cccs2)s1: 25.6
C#CCCC(=S)c1cccs1: 228.0